Geometry and vibrations of C[C@@H](O[C@@H]1CC[C@H](NN/C=N\O)C1)C1CCSCC1, C13H25N3O2S (computed, gas phase, Å, at the energy minimum):

Harmonic vibrations (cm^-1): 5, 21, 35, 45, 54, 60, 75, 99, 108, 148, 176, 223, 235, 252, 263, 276, 289, 308, 331, 337, 348, 385, 421, 439, 472, 486, 507, 534, 560, 568, 617, 662, 677, 686, 715, 738, 789, 802, 813, 856, 874, 893, 903, 914, 921, 929, 940, 968, 986, 994, 996, 1022, 1034, 1038, 1065, 1088, 1102, 1108, 1124, 1138, 1147, 1158, 1167, 1182, 1206, 1226, 1228, 1246, 1260, 1270, 1276, 1285, 1303, 1306, 1308, 1317, 1322, 1332, 1337, 1343, 1348, 1353, 1365, 1379, 1390, 1399, 1409, 1423, 1428, 1470, 1476, 1476, 1481, 1491, 1493, 1496, 1501, 1510, 1518, 1530, 1730, 2965, 2988, 3005, 3016, 3023, 3035, 3036, 3038, 3046, 3047, 3055, 3065, 3074, 3088, 3105, 3105, 3106, 3110, 3123, 3124, 3131, 3229, 3504, 3538, 3863
Zero-point energy: 242.7 kcal/mol
Entropy at 298.15 K (vibrations below 60 cm^-1 counted as 60): 618.1 J/(mol K)
Rotational constants (GHz): 0.695, 0.112, 0.103

44
C13H25N3O2S
C -0.001 0.451 -1.886
C 0.758 1.212 -0.810
O 0.701 0.550 0.449
C -0.575 0.496 1.049
C -0.464 0.697 2.556
C -1.771 0.125 3.125
C -2.369 -0.765 2.012
N -2.845 -2.025 2.575
N -3.322 -2.921 1.599
C -4.672 -2.866 1.372
N -5.273 -3.250 0.308
O -4.299 -3.684 -0.634
C -1.268 -0.862 0.947
C 2.241 1.416 -1.113
C 2.983 0.097 -1.322
C 4.488 0.302 -1.425
S 4.953 1.324 -2.841
C 3.914 2.751 -2.458
C 2.449 2.375 -2.283
H 0.357 -0.575 -1.954
H 0.121 0.932 -2.856
H -1.067 0.428 -1.663
H 0.303 2.206 -0.695
H -1.219 1.272 0.616
H 0.397 0.118 2.894
H -0.290 1.737 2.826
H -1.594 -0.469 4.023
H -2.473 0.908 3.403
H -3.243 -0.278 1.574
H -2.085 -2.488 3.061
H -2.764 -3.022 0.761
H -5.281 -2.501 2.185
H -4.842 -3.912 -1.389
H -0.538 -1.627 1.229
H -1.641 -1.089 -0.050
H 2.656 1.890 -0.216
H 2.633 -0.387 -2.236
H 2.767 -0.568 -0.484
H 5.003 -0.647 -1.566
H 4.875 0.761 -0.513
H 4.294 3.236 -1.557
H 4.044 3.442 -3.289
H 1.869 3.287 -2.114
H 2.091 1.924 -3.210